**Computed reaction energies (isolated molecules, 298.15 K, ±1.5 to 3 kJ/mol)**

{"reaction": "OC(O)(S)CC(F)F + C = CCC(O)(O)S + FCF", "delta_h_kj_per_mol": 35.3, "delta_g_kj_per_mol": 26.9, "log10_k": -4.7}
{"reaction": "OC(O)(S)CC(F)F + ClCl = OC(O)(S)C(Cl)C(F)F + Cl", "delta_h_kj_per_mol": -100.6, "delta_g_kj_per_mol": -96.7, "log10_k": 16.9}
{"reaction": "OC(O)(S)CC(F)F + C = CC(F)F + CC(O)(O)S", "delta_h_kj_per_mol": 4.1, "delta_g_kj_per_mol": -6.2, "log10_k": 1.1}
{"reaction": "OC(O)(S)CC(F)F = OC(S)=CC(F)F + O", "delta_h_kj_per_mol": 72.0, "delta_g_kj_per_mol": 22.1, "log10_k": -3.9}
{"reaction": "OC(O)(S)CC(F)F + ClCl = OC(O)(S)CC(F)(F)Cl + Cl", "delta_h_kj_per_mol": -111.8, "delta_g_kj_per_mol": -108.2, "log10_k": 19.0}
{"reaction": "CC(=O)OCNCS + ClCl = CC(=O)OC(Cl)NCS + Cl", "delta_h_kj_per_mol": -121.8, "delta_g_kj_per_mol": -120.4, "log10_k": 21.1}
{"reaction": "CC(=O)OCNCS + O = CC(=O)O + OCNCS", "delta_h_kj_per_mol": 16.7, "delta_g_kj_per_mol": 10.9, "log10_k": -1.9}
{"reaction": "CC(=O)OCNCS + C = CC + O=COCNCS", "delta_h_kj_per_mol": 42.1, "delta_g_kj_per_mol": 41.1, "log10_k": -7.2}
{"reaction": "CC(=O)OCNCS + ClCl = CC(=O)OCNC(S)Cl + Cl", "delta_h_kj_per_mol": -117.5, "delta_g_kj_per_mol": -114.2, "log10_k": 20.0}
{"reaction": "CN=CN + [H][H] = CNCN", "delta_h_kj_per_mol": -47.0, "delta_g_kj_per_mol": -11.2, "log10_k": 2.0}
{"reaction": "CN=CN + ClCl = NC=NCCl + Cl", "delta_h_kj_per_mol": -125.1, "delta_g_kj_per_mol": -122.3, "log10_k": 21.4}
{"reaction": "NCC(=O)NO + O = NCC(=O)O + NO", "delta_h_kj_per_mol": 16.1, "delta_g_kj_per_mol": 8.2, "log10_k": -1.4}
{"reaction": "NCC(=O)NO + ClCl = NC(Cl)C(=O)NO + Cl", "delta_h_kj_per_mol": -126.2, "delta_g_kj_per_mol": -124.5, "log10_k": 21.8}
{"reaction": "NCC(=O)NO + C = CC(=O)NO + CN", "delta_h_kj_per_mol": 23.4, "delta_g_kj_per_mol": 13.8, "log10_k": -2.4}
{"reaction": "NCC(=O)NO + C = CCN + O=CNO", "delta_h_kj_per_mol": 46.4, "delta_g_kj_per_mol": 37.7, "log10_k": -6.6}
{"reaction": "OCc1ccnnn1 + C = CO + Cc1ccnnn1", "delta_h_kj_per_mol": 20.8, "delta_g_kj_per_mol": 10.2, "log10_k": -1.8}
{"reaction": "OCc1ccnnn1 + O[N+](=O)[O-] = O=[N+]([O-])c1cc(CO)nnn1 + O", "delta_h_kj_per_mol": -97.2, "delta_g_kj_per_mol": -92.7, "log10_k": 16.2}
{"reaction": "OCc1ccnnn1 + ClCl = OC(Cl)c1ccnnn1 + Cl", "delta_h_kj_per_mol": -133.6, "delta_g_kj_per_mol": -129.9, "log10_k": 22.8}
{"reaction": "OCc1ccnnn1 + ClCl = OCc1cc(Cl)nnn1 + Cl", "delta_h_kj_per_mol": -120.3, "delta_g_kj_per_mol": -118.9, "log10_k": 20.8}
{"reaction": "OCc1ccnnn1 = O=Cc1ccnnn1 + [H][H]", "delta_h_kj_per_mol": 81.6, "delta_g_kj_per_mol": 45.9, "log10_k": -8.0}
{"reaction": "OCc1ccnnn1 + ClCl = OCc1nnncc1Cl + Cl", "delta_h_kj_per_mol": -116.8, "delta_g_kj_per_mol": -114.3, "log10_k": 20.0}
{"reaction": "OCc1ccnnn1 + O[N+](=O)[O-] = O=[N+]([O-])c1cnnnc1CO + O", "delta_h_kj_per_mol": -92.5, "delta_g_kj_per_mol": -85.2, "log10_k": 14.9}
{"reaction": "CS(=O)(=O)NCO + ClCl = O=S(=O)(CCl)NCO + Cl", "delta_h_kj_per_mol": -95.1, "delta_g_kj_per_mol": -93.1, "log10_k": 16.3}
{"reaction": "CS(=O)(=O)NCO + ClCl = CS(=O)(=O)NC(O)Cl + Cl", "delta_h_kj_per_mol": -124.8, "delta_g_kj_per_mol": -120.7, "log10_k": 21.1}
{"reaction": "CS(=O)(=O)NCO = CS(=O)(=O)NC=O + [H][H]", "delta_h_kj_per_mol": 48.3, "delta_g_kj_per_mol": 9.9, "log10_k": -1.7}
{"reaction": "CB(C)COC(F)(F)F + ClCl = CB(CCl)COC(F)(F)F + Cl", "delta_h_kj_per_mol": -109.2, "delta_g_kj_per_mol": -104.4, "log10_k": 18.3}
{"reaction": "CB(C)COC(F)(F)F + ClCl = CB(C)C(Cl)OC(F)(F)F + Cl", "delta_h_kj_per_mol": -116.8, "delta_g_kj_per_mol": -113.1, "log10_k": 19.8}
{"reaction": "C=C(C)CC(=O)C(C)=O + C=CC=C = CC(=O)C(=O)CC1(C)CC=CCC1", "delta_h_kj_per_mol": -161.6, "delta_g_kj_per_mol": -93.2, "log10_k": 16.3}
{"reaction": "C=C(C)CC(=O)C(C)=O + NO = C=C(C)CC(=O)C(C)=NO + O", "delta_h_kj_per_mol": -61.1, "delta_g_kj_per_mol": -53.6, "log10_k": 9.4}
{"reaction": "C=C(C)CC(=O)C(C)=O + NO = C=C(C)CC(=NO)C(C)=O + O", "delta_h_kj_per_mol": -60.9, "delta_g_kj_per_mol": -52.7, "log10_k": 9.2}
{"reaction": "C=C(C)CC(=O)C(C)=O + O = C=C(C)CC(O)(O)C(C)=O", "delta_h_kj_per_mol": -37.2, "delta_g_kj_per_mol": 13.9, "log10_k": -2.4}
{"reaction": "C=C(C)CC(=O)C(C)=O + CN = C=C(C)CC(=NC)C(C)=O + O", "delta_h_kj_per_mol": -19.5, "delta_g_kj_per_mol": -13.6, "log10_k": 2.4}
{"reaction": "C=C(C)CC(=O)C(C)=O + CN = C=C(C)CC(=O)C(C)=NC + O", "delta_h_kj_per_mol": -17.8, "delta_g_kj_per_mol": -13.0, "log10_k": 2.3}
{"reaction": "C=C(C)CC(=O)C(C)=O + [H][H] = C=C(C)CC(=O)C(C)O", "delta_h_kj_per_mol": -79.2, "delta_g_kj_per_mol": -39.9, "log10_k": 7.0}
{"reaction": "C=C(C)CC(=O)C(C)=O + Br = CC(=O)C(=O)CC(C)CBr", "delta_h_kj_per_mol": -67.8, "delta_g_kj_per_mol": -20.3, "log10_k": 3.6}
{"reaction": "O=S(=O)(CCl)NCO + ClCl = O=S(=O)(CCl)NC(O)Cl + Cl", "delta_h_kj_per_mol": -122.3, "delta_g_kj_per_mol": -120.3, "log10_k": 21.1}
{"reaction": "O=S(=O)(CCl)NCO + ClCl = O=S(=O)(NCO)C(Cl)Cl + Cl", "delta_h_kj_per_mol": -93.2, "delta_g_kj_per_mol": -90.0, "log10_k": 15.8}
{"reaction": "O=S(=O)(CCl)NCO = O=CNS(=O)(=O)CCl + [H][H]", "delta_h_kj_per_mol": 48.7, "delta_g_kj_per_mol": 11.3, "log10_k": -2.0}
{"reaction": "O=S(=O)(CCl)NCO + O = O=S(=O)(CO)NCO + Cl", "delta_h_kj_per_mol": 2.0, "delta_g_kj_per_mol": 7.0, "log10_k": -1.2}
{"reaction": "Fc1[nH]ccc1Cl + ClCl = Fc1[nH]c(Cl)cc1Cl + Cl", "delta_h_kj_per_mol": -107.3, "delta_g_kj_per_mol": -106.1, "log10_k": 18.6}
{"reaction": "Fc1[nH]ccc1Cl + O[N+](=O)[O-] = O=[N+]([O-])c1c[nH]c(F)c1Cl + O", "delta_h_kj_per_mol": -107.0, "delta_g_kj_per_mol": -101.2, "log10_k": 17.7}
{"reaction": "Fc1[nH]ccc1Cl + ClCl = Fc1[nH]cc(Cl)c1Cl + Cl", "delta_h_kj_per_mol": -107.5, "delta_g_kj_per_mol": -106.0, "log10_k": 18.6}
{"reaction": "Fc1[nH]ccc1Cl + O[N+](=O)[O-] = O=[N+]([O-])c1cc(Cl)c(F)[nH]1 + O", "delta_h_kj_per_mol": -122.2, "delta_g_kj_per_mol": -115.9, "log10_k": 20.3}